Reaction energies, computed (isolated molecules, 298.15 K, ±0.03 eV)

{"reaction": "OCC=CB(O)O + methane (C) → C=CB(O)O + ethanol (CCO)", "heat_of_reaction_ev": 0.257}
{"reaction": "OCC=CB(O)O + hydrogen bromide (Br) → OCCC(Br)B(O)O", "heat_of_reaction_ev": -0.696}
{"reaction": "OCC=CB(O)O + bromine (BrBr) → OCC(Br)C(Br)B(O)O", "heat_of_reaction_ev": -1.228}
{"reaction": "OCC=CB(O)O + water (O) → OCCC(O)B(O)O", "heat_of_reaction_ev": -0.313}
{"reaction": "OCC=CB(O)O + hydrogen bromide (Br) → OCC(Br)CB(O)O", "heat_of_reaction_ev": -0.758}
{"reaction": "OCC=CB(O)O → O=CC=CB(O)O + hydrogen ([H][H])", "heat_of_reaction_ev": 0.636}
{"reaction": "OCC=CB(O)O + hydrogen chloride (Cl) → OCCC(Cl)B(O)O", "heat_of_reaction_ev": -0.552}
{"reaction": "OCC=CB(O)O + hydrogen chloride (Cl) → OCC(Cl)CB(O)O", "heat_of_reaction_ev": -0.716}
{"reaction": "CC(=O)OC1C=CC=CC1=O + water (O) → CC(=O)OC1C=CC=CC1(O)O", "heat_of_reaction_ev": -0.153}
{"reaction": "CC(=O)OC1C=CC=CC1=O + chlorine (ClCl) → CC(=O)OC1(Cl)C=CC=CC1=O + hydrogen chloride (Cl)", "heat_of_reaction_ev": -1.160}
{"reaction": "CC(=O)OC1C=CC=CC1=O + hydrogen cyanide (C#N) → CC(=O)OC1C=CC=CC1(O)C#N", "heat_of_reaction_ev": -0.380}
{"reaction": "CC(=O)OC1C=CC=CC1=O + hydrogen ([H][H]) → CC(=O)OC1CCC=CC1=O", "heat_of_reaction_ev": -1.219}
{"reaction": "CC(=O)OC1C=CC=CC1=O + methylamine (CN) → CN=C1C=CC=CC1OC(C)=O + water (O)", "heat_of_reaction_ev": -0.104}
{"reaction": "CC(=O)OC1C=CC=CC1=O + hydrogen bromide (Br) → CC(=O)OC1CC(Br)C=CC1=O", "heat_of_reaction_ev": -0.649}
{"reaction": "CC(=O)OC1C=CC=CC1=O + hydroxylamine (NO) → CC(=O)OC1C=CC=CC1=NO + water (O)", "heat_of_reaction_ev": -0.536}
{"reaction": "CC(=O)OC1C=CC=CC1=O + chlorine (ClCl) → O=C(CCl)OC1C=CC=CC1=O + hydrogen chloride (Cl)", "heat_of_reaction_ev": -0.989}
{"reaction": "CC(=O)Nc1ccc(C(F)(F)F)cc1 + chlorine (ClCl) → O=C(CCl)Nc1ccc(C(F)(F)F)cc1 + hydrogen chloride (Cl)", "heat_of_reaction_ev": -1.160}
{"reaction": "CC(=O)Nc1ccc(C(F)(F)F)cc1 + methane (C) → CC(=O)Nc1ccc(C)cc1 + fluoroform (FC(F)F)", "heat_of_reaction_ev": 0.260}
{"reaction": "CC(=O)Nc1ccc(C(F)(F)F)cc1 + nitric acid (O[N+](=O)[O-]) → CC(=O)Nc1ccc(C(F)(F)F)c([N+](=O)[O-])c1 + water (O)", "heat_of_reaction_ev": -0.960}
{"reaction": "CC(=O)Nc1ccc(C(F)(F)F)cc1 + methane (C) → ethane (CC) + O=CNc1ccc(C(F)(F)F)cc1", "heat_of_reaction_ev": 0.385}
{"reaction": "CC(=O)Nc1ccc(C(F)(F)F)cc1 + water (O) → acetic acid (CC(=O)O) + Nc1ccc(C(F)(F)F)cc1", "heat_of_reaction_ev": 0.020}
{"reaction": "CC(=O)Nc1ccc(C(F)(F)F)cc1 + nitric acid (O[N+](=O)[O-]) → CC(=O)Nc1ccc(C(F)(F)F)cc1[N+](=O)[O-] + water (O)", "heat_of_reaction_ev": -1.254}
{"reaction": "CC(=O)Nc1ccc(C(F)(F)F)cc1 + chlorine (ClCl) → CC(=O)Nc1ccc(C(F)(F)F)c(Cl)c1 + hydrogen chloride (Cl)", "heat_of_reaction_ev": -1.131}
{"reaction": "CC(=O)Nc1ccc(C(F)(F)F)cc1 + chlorine (ClCl) → CC(=O)Nc1ccc(C(F)(F)F)cc1Cl + hydrogen chloride (Cl)", "heat_of_reaction_ev": -1.282}
{"reaction": "CC(=O)NN1C=CC=CC1 + hydrogen chloride (Cl) → CC(=O)NN1C=CC(Cl)CC1", "heat_of_reaction_ev": -0.616}
{"reaction": "CC(=O)NN1C=CC=CC1 + methane (C) → ethane (CC) + O=CNN1C=CC=CC1", "heat_of_reaction_ev": 0.397}
{"reaction": "CC(=O)NN1C=CC=CC1 + chlorine (ClCl) → CC(=O)NN1C=CC=CC1Cl + hydrogen chloride (Cl)", "heat_of_reaction_ev": -1.662}
{"reaction": "CC(=O)NN1C=CC=CC1 + hydrogen ([H][H]) → CC(=O)NN1C=CCCC1", "heat_of_reaction_ev": -1.162}
{"reaction": "CC(=O)NN1C=CC=CC1 + hydrogen bromide (Br) → CC(=O)NN1CC=CC(Br)C1", "heat_of_reaction_ev": -0.511}
{"reaction": "CC(=O)NN1C=CC=CC1 + water (O) → acetic acid (CC(=O)O) + NN1C=CC=CC1", "heat_of_reaction_ev": 0.119}
{"reaction": "CC(=O)NN1C=CC=CC1 + hydrogen ([H][H]) → CC(=O)NN1CC=CCC1", "heat_of_reaction_ev": -1.034}
{"reaction": "CC(=O)NN1C=CC=CC1 + hydrogen chloride (Cl) → CC(=O)NN1CC=CC(Cl)C1", "heat_of_reaction_ev": -0.398}
{"reaction": "COC(C)(C)CBr + ammonia (N) → COC(C)(C)CN + hydrogen bromide (Br)", "heat_of_reaction_ev": 0.194}
{"reaction": "COC(C)(C)CBr + methane (C) → bromomethane (CBr) + COC(C)(C)C", "heat_of_reaction_ev": 0.153}
{"reaction": "COC(C)(C)CBr + hydrogen chloride (Cl) → COC(C)(C)CCl + hydrogen bromide (Br)", "heat_of_reaction_ev": 0.085}
{"reaction": "COC(C)(C)CBr + chlorine (ClCl) → COC(C)(CCl)CBr + hydrogen chloride (Cl)", "heat_of_reaction_ev": -1.205}
{"reaction": "COC(C)(C)CBr + chlorine (ClCl) → COC(C)(C)C(Cl)Br + hydrogen chloride (Cl)", "heat_of_reaction_ev": -1.094}
{"reaction": "C=C(C)CC(=N)CN + hydrogen bromide (Br) → CC(CBr)CC(=N)CN", "heat_of_reaction_ev": -0.714}
{"reaction": "C=C(C)CC(=N)CN + water (O) → CC(CO)CC(=N)CN", "heat_of_reaction_ev": -0.392}
{"reaction": "C=C(C)CC(=N)CN + hydrogen chloride (Cl) → CC(C)(Cl)CC(=N)CN", "heat_of_reaction_ev": -0.745}
{"reaction": "C=C(C)CC(=N)CN + 1,3-butadiene (C=CC=C) → CC1(CC(=N)CN)CC=CCC1", "heat_of_reaction_ev": -1.616}
{"reaction": "C=C(C)CC(=N)CN + chlorine (ClCl) → C=C(C)C(Cl)C(=N)CN + hydrogen chloride (Cl)", "heat_of_reaction_ev": -1.224}
{"reaction": "C=C(C)CC(=N)CN + bromine (BrBr) → CC(Br)(CBr)CC(=N)CN", "heat_of_reaction_ev": -1.255}
{"reaction": "C=C(C)CC(=N)CN + hydrogen chloride (Cl) → CC(CCl)CC(=N)CN", "heat_of_reaction_ev": -0.619}
{"reaction": "C=C(C)CC(=N)CN + chlorine (ClCl) → C=C(C)CC(=N)C(N)Cl + hydrogen chloride (Cl)", "heat_of_reaction_ev": -1.458}